**Tautomeric equilibria, computed (gas phase, 298.15 K, ±1.7 kJ/mol)**

tautomer A,tautomer B,ΔH (A to B) (kJ/mol),ΔG (A to B) (kJ/mol)
O=C(S)C1CCCCC1,OC(S)=C1CCCCC1,70.6,69.5
O=C(S)C1CCCCC1,OC(=S)C1CCCCC1,18.1,19.8
O=C(S)c1ncno1,OC(=S)c1ncno1,18.3,20.2
O=CC(S)c1ccoc1,OCC(=S)c1ccoc1,20.1,20.7
O=CC(S)c1ccoc1,OC=C(S)c1ccoc1,2.5,3.8